# Calculated geometry and vibrations (gas phase, Å, at the energy minimum)

## CSCCCCCS(C)(=O)=O, C7H16O2S2

27
CSCCCCCS(C)(=O)=O
C -2.50 -1.89 -0.87
S -3.32 -0.29 -0.88
C -2.82 0.34 0.74
C -1.32 0.51 0.94
C -0.67 1.42 -0.09
C 0.75 1.85 0.29
C 1.73 0.71 0.59
S 2.00 -0.33 -0.82
C 3.42 -1.28 -0.36
O 0.90 -1.25 -0.95
O 2.37 0.51 -1.93
H -2.79 -2.46 0.01
H -1.42 -1.79 -0.91
H -2.84 -2.42 -1.75
H -3.23 -0.32 1.51
H -3.33 1.30 0.83
H -0.84 -0.47 0.93
H -1.17 0.92 1.95
H -1.27 2.32 -0.20
H -0.67 0.92 -1.06
H 1.17 2.45 -0.51
H 0.71 2.47 1.18
H 1.37 0.06 1.39
H 2.70 1.12 0.86
H 4.28 -0.61 -0.23
H 3.20 -1.84 0.54
H 3.60 -1.96 -1.19

Vibrational wavenumbers, cm⁻¹: 34, 35, 67, 91, 132, 159, 174, 185, 205, 223, 244, 295, 310, 321, 371, 404, 488, 500, 552, 673, 685, 743, 750, 775, 812, 855, 906, 929, 968, 978, 984, 992, 1021, 1072, 1095, 1112, 1153, 1168, 1181, 1236, 1279, 1313, 1320, 1343, 1352, 1361, 1362, 1370, 1395, 1417, 1457, 1464, 1464, 1466, 1477, 1488, 1495, 1500, 1510, 3005, 3035, 3036, 3041, 3042, 3059, 3062, 3069, 3092, 3094, 3109, 3123, 3132, 3153, 3167, 3176
Zero-point energy: 144.5 kcal/mol
Entropy at 298.15 K (vibrations below 60 cm^-1 counted as 60): 490.8 J/(mol K)
Rotational constants (GHz): 1.440, 0.436, 0.382

## FC(F)(F)CCCCCS, C6H11F3S

21
FC(F)(F)CCCCCS
F -3.83 1.95 -1.03
C -3.13 0.83 -0.85
F -3.14 0.17 -2.02
F -3.80 0.07 0.03
C -1.73 1.12 -0.39
C -0.90 -0.14 -0.18
C 0.50 0.18 0.31
C 1.34 -1.07 0.53
C 2.75 -0.78 1.03
S 3.79 0.15 -0.13
H -1.27 1.76 -1.14
H -1.81 1.69 0.54
H -0.84 -0.70 -1.12
H -1.40 -0.79 0.54
H 1.00 0.84 -0.40
H 0.44 0.74 1.25
H 1.40 -1.64 -0.40
H 0.84 -1.71 1.26
H 2.71 -0.16 1.93
H 3.26 -1.70 1.30
H 3.84 -0.80 -1.07

Vibrational wavenumbers, cm⁻¹: 27, 48, 82, 106, 112, 152, 180, 230, 269, 318, 366, 407, 488, 544, 571, 663, 672, 746, 780, 794, 854, 894, 945, 1012, 1064, 1071, 1082, 1098, 1152, 1178, 1224, 1239, 1282, 1293, 1307, 1327, 1343, 1354, 1368, 1415, 1433, 1478, 1485, 1490, 1502, 1519, 2701, 3016, 3022, 3044, 3053, 3064, 3068, 3074, 3093, 3117, 3124
Zero-point energy: 104.8 kcal/mol
Entropy at 298.15 K (vibrations below 60 cm^-1 counted as 60): 452.9 J/(mol K)
Rotational constants (GHz): 3.028, 0.313, 0.304

## N#CCCCCCCN, C7H14N2

23
N#CCCCCCCN
N -0.79 3.46 1.44
C 0.10 2.73 1.56
C 1.23 1.81 1.67
C 1.85 1.49 0.30
C 0.86 0.90 -0.69
C 0.28 -0.44 -0.26
C -0.70 -1.00 -1.28
C -1.32 -2.32 -0.86
N -2.10 -2.15 0.37
H 0.88 0.90 2.16
H 1.98 2.26 2.33
H 2.67 0.80 0.46
H 2.28 2.41 -0.11
H 1.36 0.79 -1.65
H 0.04 1.61 -0.86
H 1.09 -1.15 -0.11
H -0.24 -0.35 0.69
H -0.19 -1.14 -2.24
H -1.50 -0.27 -1.46
H -1.91 -2.72 -1.69
H -0.53 -3.04 -0.65
H -2.89 -1.54 0.19
H -2.47 -3.03 0.68

Vibrational wavenumbers, cm⁻¹: 27, 47, 79, 123, 154, 175, 218, 256, 308, 325, 374, 446, 496, 570, 731, 778, 826, 855, 868, 906, 954, 961, 993, 1050, 1072, 1099, 1118, 1126, 1149, 1213, 1252, 1271, 1306, 1323, 1338, 1344, 1363, 1390, 1397, 1419, 1429, 1484, 1488, 1494, 1498, 1514, 1521, 1659, 2295, 2987, 3011, 3018, 3030, 3042, 3054, 3065, 3068, 3069, 3091, 3097, 3116, 3501, 3589
Zero-point energy: 129.8 kcal/mol
Entropy at 298.15 K (vibrations below 60 cm^-1 counted as 60): 430.8 J/(mol K)
Rotational constants (GHz): 2.470, 0.715, 0.629

## NC(=O)CCCCCC(F)(F)F, C7H12F3NO

24
NC(=O)CCCCCC(F)(F)F
N 0.26 -2.90 2.84
C 0.76 -2.32 1.71
O 0.74 -2.87 0.63
C 1.36 -0.94 1.91
C 1.35 -0.12 0.63
C -0.05 0.25 0.18
C -0.05 1.02 -1.13
C -1.46 1.36 -1.59
C -1.50 2.13 -2.88
F -0.92 1.46 -3.88
F -0.87 3.31 -2.77
F -2.76 2.40 -3.25
H -0.02 -3.86 2.78
H 0.39 -2.48 3.74
H 2.38 -1.08 2.26
H 0.82 -0.41 2.71
H 1.95 0.78 0.77
H 1.84 -0.71 -0.16
H -0.54 0.85 0.95
H -0.64 -0.66 0.06
H 0.45 0.43 -1.90
H 0.53 1.94 -1.02
H -2.04 0.45 -1.75
H -1.98 1.96 -0.84

Vibrational wavenumbers, cm⁻¹: 25, 30, 42, 84, 97, 114, 152, 204, 242, 269, 278, 366, 368, 423, 503, 509, 544, 570, 616, 646, 665, 740, 773, 830, 851, 894, 931, 1023, 1057, 1074, 1084, 1087, 1103, 1157, 1178, 1229, 1245, 1283, 1290, 1309, 1319, 1346, 1353, 1370, 1418, 1427, 1433, 1471, 1483, 1488, 1498, 1517, 1629, 1769, 3014, 3034, 3043, 3045, 3064, 3067, 3078, 3090, 3102, 3123, 3605, 3745
Zero-point energy: 122.1 kcal/mol
Entropy at 298.15 K (vibrations below 60 cm^-1 counted as 60): 483.6 J/(mol K)
Rotational constants (GHz): 2.361, 0.272, 0.266